## Reaction energies, computed (isolated molecules, 298.15 K, ±0.02 eV)

reaction	ΔH (eV)	ΔG (eV)	log10 K
C#CCO[SiH2][Si](C)(C)C + ClCl → C#CC(Cl)O[SiH2][Si](C)(C)C + Cl	-1.318	-1.253	21.2
O=C(S)CCl + O → O=C(S)CO + Cl	0.101	0.119	-2.0